Computed isomers (isolated molecules, 298.15 K)

C11H23NOSi (±0.6 kcal/mol):

isomer	ΔH relative to the lowest isomer listed (kcal/mol)
CC(=O)NC1([Si](C)(C)C)CCCCC1	0.0
CC(=O)NC[Si](C)(C)C1CCCCC1	5.3
C=C[C@@H]1CCCCN1[Si](C)(C)CCO	25.5
CN(C[Si](C)(C)C)C(=O)CC1CCC1	31.6
CO/C(CC1CCC1)=N/C[Si](C)(C)C	47.7
C=C[C@@H](OC/C=C/N(C)C)[Si](C)(C)C	65.0

C5H11ClO3 (±0.19 kcal/mol):

isomer	ΔH relative to the lowest isomer listed (kcal/mol)
OCC[C@@H](O)[C@@H](O)CCl	0.0
OCC[C@@H](O)[C@H](O)CCl	1.0

C13H19N3O2 (±0.3 kcal/mol):

isomer	ΔH relative to the lowest isomer listed (kcal/mol)
COC(=O)[C@@H]1[C@@H](Cc2ccnnn2)CCC[C@H]1C	0.0
COC(=O)[C@@H]1[C@@H](Cc2ccnnn2)CCC[C@@H]1C	2.0
COC(=O)[C@@H]1[C@H](Cc2ccnnn2)CCC[C@H]1C	2.6
COC(=O)[C@@H]1[C@H](Cc2ccnnn2)CCC[C@@H]1C	4.9

C3HClN2O3 (±0.4 kcal/mol):

isomer	ΔH relative to the lowest isomer listed (kcal/mol)
O=C(O)c1nc(Cl)no1	0.0
O=[N+]([O-])c1nc(Cl)co1	62.7

C8H13NO3 (±0.5 kcal/mol):

isomer	ΔH relative to the lowest isomer listed (kcal/mol)
CCC(=O)/C=C\[C@@H](O)NC(C)=O	0.0
C=CCC(=O)C[C@@H](O)NC(C)=O	0.4
CC(C)[C@@H](O)/C=C/C(=O)C(N)=O	1.4
CC(=O)[C@@H](O)/C=C\C(=O)N(C)C	12.1

C16H25ClN4O2 (±0.3 kcal/mol):

isomer	ΔH relative to the lowest isomer listed (kcal/mol)
C#C[C@@]1(Cl)C[C@@H]2NC[C@@H]2C[C@H]1NC(=O)N[C@@H]1CCCN[C@H]1OC	0.0
C#C[C@@]1(Cl)C[C@@H]2NC[C@H]2C[C@@H]1NC(=O)N[C@H]1CCCN[C@H]1OC	6.7
C#C[C@@]1(Cl)C[C@@H]2NC[C@H]2C[C@@H]1NC(=O)N[C@@H]1CCCN[C@H]1OC	7.0
C#C[C@@]1(Cl)C[C@@H]2NC[C@H]2C[C@H]1NC(=O)N[C@H]1CCCN[C@@H]1OC	7.0